# Enthalpies of homolysis, computed (isolated molecules, 298.15 K, ±0.5 kcal/mol)

## CC(C)(CCc1ccccc1)C(N)=O

bond: radicals formed | enthalpy of homolysis (kcal/mol)
C-H: CC(C)(CCc1cc[c]cc1)C(N)=O + hydrogen atom, [H] | 112.8
C-H: CC(C)(CCc1c[c]ccc1)C(N)=O + hydrogen atom, [H] | 112.4
C-H: CC(C)(CCc1[c]cccc1)C(N)=O + hydrogen atom, [H] | 112.1
N-H: CC(C)(CCc1ccccc1)C([NH])=O + hydrogen atom, [H] | 111.2
C-C: [CH2]CC(C)(C)C(N)=O + phenyl radical, [c]1ccccc1 | 102.7
C-H: [CH2]C(C)(CCc1ccccc1)C(N)=O + hydrogen atom, [H] | 101.2
C-H: CC(C)([CH]Cc1ccccc1)C(N)=O + hydrogen atom, [H] | 99.3
C-N: CC(C)([C]=O)CCc1ccccc1 + amino radical, [NH2] | 97.5
C-H: CC(C)(C[CH]c1ccccc1)C(N)=O + hydrogen atom, [H] | 89.0
C-C: C[C](C)CCc1ccccc1 + N[C]=O | 83.4
C-C: C[C](C)C(N)=O + [CH2]Cc1ccccc1 | 81.0
C-C: methyl radical, [CH3] + C[C](CCc1ccccc1)C(N)=O | 79.4
C-C: [CH2]C(C)(C)C(N)=O + benzyl radical, [CH2]c1ccccc1 | 76.9

## CC(C)(CCc1ccccc1)Cc1ccccc1

C-H: CC(C)(CCc1ccccc1)Cc1cc[c]cc1 + hydrogen atom, [H] | 112.9
C-H: CC(C)(CCc1cc[c]cc1)Cc1ccccc1 + hydrogen atom, [H] | 112.8
C-H: CC(C)(CCc1ccccc1)Cc1c[c]ccc1 + hydrogen atom, [H] | 112.4
C-H: CC(C)(CCc1c[c]ccc1)Cc1ccccc1 + hydrogen atom, [H] | 112.3
C-H: CC(C)(CCc1[c]cccc1)Cc1ccccc1 + hydrogen atom, [H] | 112.2
C-H: CC(C)(CCc1ccccc1)Cc1[c]cccc1 + hydrogen atom, [H] | 111.5
C-C: [CH2]C(C)(C)CCc1ccccc1 + phenyl radical, [c]1ccccc1 | 103.3
C-C: [CH2]CC(C)(C)Cc1ccccc1 + phenyl radical, [c]1ccccc1 | 102.3
C-H: [CH2]C(C)(CCc1ccccc1)Cc1ccccc1 + hydrogen atom, [H] | 102.2
C-H: CC(C)([CH]Cc1ccccc1)Cc1ccccc1 + hydrogen atom, [H] | 98.3
C-H: CC(C)([CH]c1ccccc1)CCc1ccccc1 + hydrogen atom, [H] | 90.4
C-H: CC(C)(C[CH]c1ccccc1)Cc1ccccc1 + hydrogen atom, [H] | 87.4
C-C: C[C](C)Cc1ccccc1 + [CH2]Cc1ccccc1 | 86.6
C-C: methyl radical, [CH3] + C[C](CCc1ccccc1)Cc1ccccc1 | 86.1
C-C: [CH2]C(C)(C)Cc1ccccc1 + benzyl radical, [CH2]c1ccccc1 | 77.3
C-C: C[C](C)CCc1ccccc1 + benzyl radical, [CH2]c1ccccc1 | 74.2

## CC(C)(CCc1ccccc1)[N+](=O)[O-]

C-H: CC(C)(CCc1cc[c]cc1)[N+](=O)[O-] + hydrogen atom, [H] | 113.0
C-H: CC(C)(CCc1c[c]ccc1)[N+](=O)[O-] + hydrogen atom, [H] | 112.6
C-H: CC(C)(CCc1[c]cccc1)[N+](=O)[O-] + hydrogen atom, [H] | 112.5
C-H: [CH2]C(C)(CCc1ccccc1)[N+](=O)[O-] + hydrogen atom, [H] | 103.0
C-C: [CH2]CC(C)(C)[N+](=O)[O-] + phenyl radical, [c]1ccccc1 | 102.9
C-H: CC(C)([CH]Cc1ccccc1)[N+](=O)[O-] + hydrogen atom, [H] | 99.7
C-H: CC(C)(C[CH]c1ccccc1)[N+](=O)[O-] + hydrogen atom, [H] | 87.8
C-C: C[C](C)[N+](=O)[O-] + [CH2]Cc1ccccc1 | 84.3
C-C: methyl radical, [CH3] + C[C](CCc1ccccc1)[N+](=O)[O-] | 83.1
C-C: [CH2]C(C)(C)[N+](=O)[O-] + benzyl radical, [CH2]c1ccccc1 | 78.8
C-N: C[C](C)CCc1ccccc1 + O=[N+][O-] | 62.0

## CC(C)(CCl)C(=O)O

O-H: CC(C)(CCl)C([O])=O + hydrogen atom, [H] | 109.5
C-O: CC(C)([C]=O)CCl + hydroxyl radical, [OH] | 108.4
C-H: [CH2]C(C)(CCl)C(=O)O + hydrogen atom, [H] | 102.7
C-H: CC(C)([CH]Cl)C(=O)O + hydrogen atom, [H] | 98.5
C-C: C[C](C)CCl + O=[C]O | 86.4
C-Cl: [CH2]C(C)(C)C(=O)O + chlorine atom, [Cl] | 84.9
C-C: methyl radical, [CH3] + C[C](CCl)C(=O)O | 80.7
C-C: C[C](C)C(=O)O + [CH2]Cl | 77.8

## CC(C)(CCl)C(F)(F)F

C-F: CC(C)(CCl)[C](F)F + fluorine atom, [F] | 127.2
C-H: [CH2]C(C)(CCl)C(F)(F)F + hydrogen atom, [H] | 103.4
C-H: CC(C)([CH]Cl)C(F)(F)F + hydrogen atom, [H] | 98.5
C-C: C[C](C)CCl + F[C](F)F | 94.8
C-C: methyl radical, [CH3] + C[C](CCl)C(F)(F)F | 88.9
C-C: C[C](C)C(F)(F)F + [CH2]Cl | 86.1
C-Cl: [CH2]C(C)(C)C(F)(F)F + chlorine atom, [Cl] | 84.3

## CC(C)(CCl)C(N)=O

N-H: CC(C)(CCl)C([NH])=O + hydrogen atom, [H] | 111.4
C-H: [CH2]C(C)(CCl)C(N)=O + hydrogen atom, [H] | 101.1
C-N: CC(C)([C]=O)CCl + amino radical, [NH2] | 98.3
C-H: CC(C)([CH]Cl)C(N)=O + hydrogen atom, [H] | 97.8
C-Cl: [CH2]C(C)(C)C(N)=O + chlorine atom, [Cl] | 84.7
C-C: methyl radical, [CH3] + C[C](CCl)C(N)=O | 81.8
C-C: C[C](C)CCl + N[C]=O | 81.5
C-C: C[C](C)C(N)=O + [CH2]Cl | 80.0

## CC(C)(CCl)C1CC1

C-H: CC(C)(CCl)C1[CH]C1 + hydrogen atom, [H] | 108.3
C-H: CC(C)(CCl)[C]1CC1 + hydrogen atom, [H] | 105.5
C-H: [CH2]C(C)(CCl)C1CC1 + hydrogen atom, [H] | 101.8
C-H: CC(C)([CH]Cl)C1CC1 + hydrogen atom, [H] | 98.2
C-C: C[C](C)CCl + [CH]1CC1 | 93.0
C-Cl: [CH2]C(C)(C)C1CC1 + chlorine atom, [Cl] | 86.2
C-C: C[C](C)C1CC1 + [CH2]Cl | 84.4
C-C: methyl radical, [CH3] + C[C](CCl)C1CC1 | 82.9

## CC(C)(CCl)Cc1ccccc1

C-H: CC(C)(CCl)Cc1cc[c]cc1 + hydrogen atom, [H] | 112.9
C-H: CC(C)(CCl)Cc1c[c]ccc1 + hydrogen atom, [H] | 112.5
C-H: CC(C)(CCl)Cc1[c]cccc1 + hydrogen atom, [H] | 112.2
C-C: [CH2]C(C)(C)CCl + phenyl radical, [c]1ccccc1 | 104.1
C-H: [CH2]C(C)(CCl)Cc1ccccc1 + hydrogen atom, [H] | 102.3
C-H: CC(C)([CH]Cl)Cc1ccccc1 + hydrogen atom, [H] | 98.2
C-H: CC(C)([CH]c1ccccc1)CCl + hydrogen atom, [H] | 93.0
C-C: C[C](C)Cc1ccccc1 + [CH2]Cl | 87.2
C-Cl: [CH2]C(C)(C)Cc1ccccc1 + chlorine atom, [Cl] | 86.7
C-C: methyl radical, [CH3] + C[C](CCl)Cc1ccccc1 | 86.0
C-C: C[C](C)CCl + benzyl radical, [CH2]c1ccccc1 | 73.9